Reaction enthalpies from bond strengths, calculated (gas phase, 298.15 K, bond dissociation enthalpies in kcal/mol, ±0.6 kcal/mol):

O=CCNc1cccc(C(=O)O)c1 + O → O=CO + CNc1cccc(C(=O)O)c1
Broken: C-C in O=CCNc1cccc(C(=O)O)c1 75.1, O-H in O 118.6
Formed: C-O in O=CO 109.2, C-H in CNc1cccc(C(=O)O)c1 91.7
ΔH = 193.7 - 200.9 = -7.2 kcal/mol